**Isomers (computed, gas phase, 298.15 K)**

C17H24O (±0.012 eV)

| isomer | relative enthalpy (eV) |
| --- | --- |
| CC(C)(C)[C@@H]1CCC(=O)[C@H](Cc2ccccc2)C1 | 0.000 |
| CC(C)(C)[C@@H]1CCC(=O)[C@@H](Cc2ccccc2)C1 | 0.058 |

C4H6F4OS (±0.02 eV)

| isomer | relative enthalpy (eV) |
| --- | --- |
| CS[C@@H](F)COC(F)(F)F | 0.279 |
| CSC[C@@H](F)OC(F)(F)F | 0.000 |
| C[S@@](=O)C[C@@H](F)C(F)(F)F | 0.834 |
| FCCSCOC(F)(F)F | 0.380 |

C6H13F3N2 (±0.02 eV)

| isomer | relative enthalpy (eV) |
| --- | --- |
| CN(C)C[C@@H](N)CC(F)(F)F | 0.000 |
| CN(C)[C@@H](CN)CC(F)(F)F | 0.159 |

C11H14O (±0.02 eV)

| isomer | relative enthalpy (eV) |
| --- | --- |
| CO[C@@H]1C[C@H]1Cc1ccccc1 | 0.735 |
| OCC/C=C/Cc1ccccc1 | 0.000 |
| C#CC[C@H]1C=C[C@@H](COC)C=C1 | 2.510 |
| CC#CCC(=O)/C=C/C1CCC1 | 2.305 |

C6H8BrF3 (±0.02 eV)

| isomer | relative enthalpy (eV) |
| --- | --- |
| C=C(C)C[C@@H](Br)C(F)(F)F | 0.807 |
| FC(F)(F)[C@@H]1CC[C@@H](Br)C1 | 0.000 |
| FC(F)(F)[C@@H]1CCC[C@H]1Br | 0.088 |

C7H11NS (±0.008 eV)

| isomer | relative enthalpy (eV) |
| --- | --- |
| C=C(C)/C=C/C=N\SC | 0.033 |
| C=C(C)/C=C/C=N/SC | 0.000 |
| C=C(C)/C=C\C=N/SC | 0.247 |
| C=C(C)/C=C\C=N\SC | 0.199 |

C13H19BN5O3PS (±0.015 eV)

| isomer | relative enthalpy (eV) |
| --- | --- |
| COC[P@@](C)n1nnc2c(/C(=C\[C@@H]3CCCS3)B(O)O)nncc21 | 0.236 |
| COC[P@@](C)n1nnc2c(/C(=C/[C@@H]3CCCS3)B(O)O)nncc21 | 0.000 |
| COC[P@@](C)n1nnc2c(/C(=C/[C@H]3CCCS3)B(O)O)nncc21 | 0.034 |
| COC[P@@](C)n1nnc2c(/C(=C\[C@H]3CCCS3)B(O)O)nncc21 | 0.101 |

C8H16O3S (±0.01 eV)

| isomer | relative enthalpy (eV) |
| --- | --- |
| CO[C@@](O)(CC1CCC1)[S@](C)=O | 0.000 |
| CO[C@@](O)(CC1CCC1)[S@@](C)=O | 0.033 |